## Effects of one substituent, computed (isolated molecules, 298.15 K, ±2 kJ/mol)

### Bond dissociation enthalpy

substituent: molecule | product | bond dissociation enthalpy (kJ/mol)
4-methoxyphenyl: COc1ccc(CC(=O)CC(O)C#N)cc1 | COc1ccc([CH]C(=O)CC(O)C#N)cc1 + [H] | 341
methoxy: COCC(=O)CC(O)C#N | CO[CH]C(=O)CC(O)C#N + [H] | 347
methylthio: CSCC(=O)CC(O)C#N | CS[CH]C(=O)CC(O)C#N + [H] | 347
chloro: N#CC(O)CC(=O)CCl | N#CC(O)CC(=O)[CH]Cl + [H] | 373
bromo: N#CC(O)CC(=O)CBr | N#CC(O)CC(=O)[CH]Br + [H] | 379
propargyl: C#CCCC(=O)CC(O)C#N | C#CC[CH]C(=O)CC(O)C#N + [H] | 388
H: CC(=O)CC(O)C#N | [CH2]C(=O)CC(O)C#N + [H] | 403

### Deprotonation enthalpy

substituent: molecule | product | deprotonation enthalpy (kJ/mol)
4-fluorophenyl: O=C(Cc1ccc(F)cc1)NCCCO | O=C(Cc1ccc(F)cc1)[N-]CCCO | 1435
acetyl: CC(=O)CC(=O)NCCCO | CC(=O)CC(=O)[N-]CCCO | 1442
mercapto: O=C(CS)NCCCO | O=C(CS)[N-]CCCO | 1443
dimethylphosphino: CP(C)CC(=O)NCCCO | CP(C)CC(=O)[N-]CCCO | 1451
benzyl: O=C(CCc1ccccc1)NCCCO | O=C(CCc1ccccc1)[N-]CCCO | 1456
H: CC(=O)NCCCO | CC(=O)[N-]CCCO | 1457
ethynyl: C#CCC(=O)NCCCO | C#CCC(=O)[N-]CCCO | 1462

### Hydrolysis of the C(=O)-N bond with O

substituent: molecule | product | reaction enthalpy (kJ/mol)
chloro: NCC(N)C(=O)NCCl | NCC(N)C(=O)O + NCCl | 16
acetoxy: CC(=O)OCNC(=O)C(N)CN | CC(=O)OCN + NCC(N)C(=O)O | 22
cyano: N#CCNC(=O)C(N)CN | N#CCN + NCC(N)C(=O)O | 25
amino: NCNC(=O)C(N)CN | NCC(N)C(=O)O + NCN | 26
trifluoromethyl: NCC(N)C(=O)NCC(F)(F)F | NCC(F)(F)F + NCC(N)C(=O)O | 26
methylthio: CSCNC(=O)C(N)CN | CSCN + NCC(N)C(=O)O | 28
methylsulfonyl: CS(=O)(=O)CNC(=O)C(N)CN | CS(=O)(=O)CN + NCC(N)C(=O)O | 28
nitro: NCC(N)C(=O)NC[N+](=O)[O-] | NCC(N)C(=O)O + NC[N+](=O)[O-] | 29
carboxy: NCC(N)C(=O)NCC(=O)O | NCC(=O)O + NCC(N)C(=O)O | 32
formyl: NCC(N)C(=O)NCC=O | NCC(N)C(=O)O + NCC=O | 32
phenyl: NCC(N)C(=O)NCc1ccccc1 | NCC(N)C(=O)O + NCc1ccccc1 | 33
methyl: CCNC(=O)C(N)CN | CCN + NCC(N)C(=O)O | 34
benzyl: NCC(N)C(=O)NCCc1ccccc1 | NCC(N)C(=O)O + NCCc1ccccc1 | 34
H: CNC(=O)C(N)CN | CN + NCC(N)C(=O)O | 35
cyclopropyl: NCC(N)C(=O)NCC1CC1 | NCC(N)C(=O)O + NCC1CC1 | 36
hydroxymethyl: NCC(N)C(=O)NCCO | NCC(N)C(=O)O + NCCO | 36
aminomethyl: NCCNC(=O)C(N)CN | NCC(N)C(=O)O + NCCN | 37
ethyl: CCCNC(=O)C(N)CN | CCCN + NCC(N)C(=O)O | 38
tert-butyl: CC(C)(C)CNC(=O)C(N)CN | CC(C)(C)CN + NCC(N)C(=O)O | 40
dimethylphosphino: CP(C)CNC(=O)C(N)CN | CP(C)CN + NCC(N)C(=O)O | 42